Enthalpies of homolysis, calculated (gas phase, 298.15 K, some bonds left out, ±1.8 kJ/mol)

CC=CP:

bond: radicals formed | enthalpy of homolysis (kJ/mol)
C-C: methyl radical, [CH3] + [CH]=CP | 417.5
C-P: [CH]=CC + [PH2] | 341.7
C-H: [CH2]C=CP + hydrogen atom, [H] | 359.5
C-H: C[C]=CP + hydrogen atom, [H] | 444.9
C-H: CC=[C]P + hydrogen atom, [H] | 431.3
P-H: CC=C[PH] + hydrogen atom, [H] | 315.5

CP(C)c1cncs1:

C-P: methyl radical, [CH3] + C[P]c1cncs1 | 293.6
C-P: C[P]C + [c]1cncs1 | 394.4
C-H: [CH2]P(C)c1cncs1 + hydrogen atom, [H] | 408.9
C-H: CP(C)c1[c]ncs1 + hydrogen atom, [H] | 479.6
C-H: CP(C)c1cn[c]s1 + hydrogen atom, [H] | 463.0

C=CCC=[O+][O-]:

C-C: vinyl radical, [CH]=C + [CH2]C=[O+][O-] | 277.1
C-H: [CH]=CCC=[O+][O-] + hydrogen atom, [H] | 466.8
C-H: C=[C]CC=[O+][O-] + hydrogen atom, [H] | 454.1
C-H: C=C[CH]C=[O+][O-] + hydrogen atom, [H] | 257.9

CBOC(F)(F)F:

C-B: methyl radical, [CH3] + [BH]OC(F)(F)F | 456.8
B-O: [BH]C + [O]C(F)(F)F | 631.7
C-O: CB[O] + F[C](F)F | 407.5
C-F: CBO[C](F)F + fluorine atom, [F] | 536.1
C-H: [CH2]BOC(F)(F)F + hydrogen atom, [H] | 406.0
B-H: C[B]OC(F)(F)F + hydrogen atom, [H] | 445.9